## Deprotonation enthalpies (calculated, gas phase, 298.15 K, ±0.03 eV)

### CC(=O)N=CS(C)(=O)=O

ion formed: atom, deprotonation enthalpy (eV)
- [CH2-]C(=O)N=CS(C)(=O)=O: C, 14.992
- [CH2-]S(=O)(=O)C=NC(C)=O: C, 15.173

### COC(=O)Cc1cccc(N[N+](=O)[O-])c1

- COC(=O)Cc1cccc([N-][N+](=O)[O-])c1: N, 14.348
- COC(=O)[CH-]c1cccc(N[N+](=O)[O-])c1: C, 14.843

### Cc1ccc(CC(CO)P(C)C)cc1

- Cc1ccc(CC(C[O-])P(C)C)cc1: O, 15.876

### COC(=O)C1(S)CCC(COc2ccc(NO)cc2C(F)F)SC1

- COC(=O)C1([S-])CCC(COc2ccc(NO)cc2C(F)F)SC1: S, 14.537
- COC(=O)C1(S)CCC(COc2ccc([N-]O)cc2C(F)F)SC1: N, 15.175
- COC(=O)C1(S)CCC(COc2ccc(N[O-])cc2C(F)F)SC1: O, 15.430